Conformers, computed (gas phase, atoms numbered as in the SMILES, hydrogens last, machine-learned potential, ±0.1 kcal/mol)

O=P(O)(O)O/C=C\[SiH3]

conformer: shape | energy above the lowest (kcal/mol)
- 1: O1-P2-O3-H9 34°; O1-P2-O4-H10 29°; O1-P2-O5-C6 37°; P2-O5-C6-C7 161° | 0.00
- 2: O1-P2-O3-H9 -29°; O1-P2-O4-H10 -35°; O1-P2-O5-C6 -37°; P2-O5-C6-C7 -164° | 0.00
- 3: O1-P2-O3-H9 -179°; O1-P2-O4-H10 44°; O1-P2-O5-C6 30°; P2-O5-C6-C7 166° | 0.81
- 4: O1-P2-O3-H9 -26°; O1-P2-O4-H10 23°; O1-P2-O5-C6 -180°; P2-O5-C6-C7 179° | 1.36

O=P(O)(O)O/C=C/c1ccc(F)cc1

- 1: O1-P2-O3-H15 -34°; O1-P2-O4-H16 -26°; O1-P2-O5-C6 -39°; P2-O5-C6-C7 -158°; C6-C7-C8-C9 7° | 0.00
- 2: O1-P2-O3-H15 -18°; O1-P2-O4-H16 -20°; O1-P2-O5-C6 -59°; P2-O5-C6-C7 33°; C6-C7-C8-C9 20° | 0.68
- 3: O1-P2-O3-H15 20°; O1-P2-O4-H16 -177°; O1-P2-O5-C6 42°; P2-O5-C6-C7 156°; C6-C7-C8-C9 173° | 1.05
- 4: O1-P2-O3-H15 42°; O1-P2-O4-H16 27°; O1-P2-O5-C6 -178°; P2-O5-C6-C7 170°; C6-C7-C8-C9 158° | 1.31

O=[N+]([O-])c1ccc(/C=C/OP(=O)(O)O)cc1

- 1: O1-N2-C4-C5 179°; C6-C7-C8-C9 -173°; C8-C9-O10-P11 -160°; C9-O10-P11-O12 -38°; O10-P11-O13-H21 -154° | 0.00
- 2: O1-N2-C4-C5 -179°; C6-C7-C8-C9 -19°; C8-C9-O10-P11 -25°; C9-O10-P11-O12 55°; O10-P11-O13-H21 151° | 0.73
- 3: O1-N2-C4-C5 0°; C6-C7-C8-C9 14°; C8-C9-O10-P11 167°; C9-O10-P11-O12 27°; O10-P11-O13-H21 -85° | 1.05
- 4: O1-N2-C4-C5 0°; C6-C7-C8-C9 -164°; C8-C9-O10-P11 161°; C9-O10-P11-O12 35°; O10-P11-O13-H21 56° | 1.21
- 5: O1-N2-C4-C5 0°; C6-C7-C8-C9 -20°; C8-C9-O10-P11 169°; C9-O10-P11-O12 -180°; O10-P11-O13-H21 -99° | 1.41

O=[N+]([O-])c1ccc(/C=C\OP(=O)(O)O)cc1

- 1: O1-N2-C4-C5 1°; C6-C7-C8-C9 -178°; C8-C9-O10-P11 165°; C9-O10-P11-O12 36°; O10-P11-O13-H21 155° | 0.00
- 2: O1-N2-C4-C5 -1°; C6-C7-C8-C9 177°; C8-C9-O10-P11 164°; C9-O10-P11-O12 36°; O10-P11-O13-H21 -93° | 0.00
- 3: O1-N2-C4-C5 -179°; C6-C7-C8-C9 179°; C8-C9-O10-P11 -173°; C9-O10-P11-O12 179°; O10-P11-O13-H21 97° | 1.10
- 4: O1-N2-C4-C5 -179°; C6-C7-C8-C9 168°; C8-C9-O10-P11 -163°; C9-O10-P11-O12 -35°; O10-P11-O13-H21 94° | 1.15

C=C/C=C\O[Si](C)(C)C

- 1: C1-C2-C3-C4 180°; C3-C4-O5-Si6 -180°; C4-O5-Si6-C7 60° | 0.00
- 2: C1-C2-C3-C4 -179°; C3-C4-O5-Si6 114°; C4-O5-Si6-C7 -70° | 0.41
- 3: C1-C2-C3-C4 2°; C3-C4-O5-Si6 174°; C4-O5-Si6-C7 -60° | 2.22
- 4: C1-C2-C3-C4 2°; C3-C4-O5-Si6 167°; C4-O5-Si6-C7 53° | 2.26

C=CC/C=C\O[Si](C)(C)C

- 1: C1-C2-C3-C4 117°; C2-C3-C4-C5 113°; C4-C5-O6-Si7 -175°; C5-O6-Si7-C8 60° | 0.00
- 2: C1-C2-C3-C4 -8°; C2-C3-C4-C5 109°; C4-C5-O6-Si7 -152°; C5-O6-Si7-C8 -59° | 0.01
- 3: C1-C2-C3-C4 -9°; C2-C3-C4-C5 113°; C4-C5-O6-Si7 -159°; C5-O6-Si7-C8 -56° | 0.04
- 4: C1-C2-C3-C4 -9°; C2-C3-C4-C5 117°; C4-C5-O6-Si7 -179°; C5-O6-Si7-C8 61° | 0.10
- 5: C1-C2-C3-C4 121°; C2-C3-C4-C5 -122°; C4-C5-O6-Si7 173°; C5-O6-Si7-C8 -63° | 0.53